Bonds broken and formed, computed (isolated molecules, 298.15 K, bond dissociation enthalpies in kcal/mol, from a machine-learned potential, ±0.5 kcal/mol):

COc1cscc1Br + chloromethane, CCl -> methane, C + COc1c(Br)csc1Cl; broken H-C in COc1cscc1Br 118.5, C-Cl in chloromethane, CCl 83.6; formed H-C in methane, C 104.7, C-Cl in COc1c(Br)csc1Cl 95.6; ΔH 202.1 - 200.3 = 1.8 kcal/mol

COc1cscc1C=O + hydrogen bromide, Br -> O=CBr + COc1ccsc1; broken C-C in COc1cscc1C=O 102.4, Br-H in hydrogen bromide, Br 87.2; formed C-Br in O=CBr 67.7, C-H in COc1ccsc1 116.7; ΔH 189.6 - 184.4 = 5.2 kcal/mol

COc1cscc1Cl + hydrogen fluoride, F -> Fc1cscc1Cl + methanol, CO; broken C-O in COc1cscc1Cl 103.5, F-H in hydrogen fluoride, F 136.3; formed C-F in Fc1cscc1Cl 125.3, O-H in methanol, CO 104.7; ΔH 239.8 - 230.0 = 9.8 kcal/mol

COc1cscc1N(C)C + hydrogen sulfide, S -> COc1cscc1S + dimethylamine, CNC; broken C-N in COc1cscc1N(C)C 97.3, S-H in hydrogen sulfide, S 90.9; formed C-S in COc1cscc1S 91.9, N-H in dimethylamine, CNC 93.8; ΔH 188.2 - 185.7 = 2.5 kcal/mol

COc1cscc1NC(C)=O + chlorine, ClCl -> COc1csc(Cl)c1NC(C)=O + hydrogen chloride, Cl; broken C-H in COc1cscc1NC(C)=O 118.8, Cl-Cl in chlorine, ClCl 57.8; formed C-Cl in COc1csc(Cl)c1NC(C)=O 94.4, H-Cl in hydrogen chloride, Cl 103.0; ΔH 176.6 - 197.4 = -20.8 kcal/mol